Deprotonation enthalpies of O=CC1CCCC(Cc2ccccc2)N1, computed (gas phase, 298.15 K, from a machine-learned potential, ±0.6 kcal/mol):

ion formed,atom,deprotonation enthalpy (kcal/mol)
O=C[C-]1CCCC(Cc2ccccc2)N1,C,358.2
O=CC1CCCC(Cc2ccccc2)[N-]1,N,372.2